**Calculated effects of one substituent (gas phase, 298.15 K, machine-learned potential, ±0.5 kcal/mol)**

Addition of water to the C≡N bond with O:

| substituent | molecule | product | reaction enthalpy (kcal/mol) |
| --- | --- | --- | --- |
| nitro | CC(=O)OC(C#N)C[N+](=O)[O-] | CC(=O)OC(C[N+](=O)[O-])C(N)=O | -25.3 |
| 4-aminophenyl | CC(=O)OC(C#N)Cc1ccc(N)cc1 | CC(=O)OC(Cc1ccc(N)cc1)C(N)=O | -22.5 |
| H | CC(=O)OC(C)C#N | CC(=O)OC(C)C(N)=O | -21.9 |
| vinyl | C=CCC(C#N)OC(C)=O | C=CCC(OC(C)=O)C(N)=O | -21.8 |
| tert-butyl | CC(=O)OC(C#N)CC(C)(C)C | CC(=O)OC(CC(C)(C)C)C(N)=O | -21.6 |

Bond dissociation enthalpy:

| substituent | molecule | product | bond dissociation enthalpy (kcal/mol) |
| --- | --- | --- | --- |
| hydroxymethyl | NCC1CCN(CO)C(=O)C1 | NCC1[CH]CN(CO)C(=O)C1 + [H] | 98.4 |
| formyl | NCC1CCN(C=O)C(=O)C1 | NCC1[CH]CN(C=O)C(=O)C1 + [H] | 99.1 |
| H | NCC1CCNC(=O)C1 | NCC1[CH]CNC(=O)C1 + [H] | 99.4 |
| methoxy | CON1CCC(CN)CC1=O | CON1C[CH]C(CN)CC1=O + [H] | 99.7 |
| dimethylamino | CN(C)N1CCC(CN)CC1=O | CN(C)N1C[CH]C(CN)CC1=O + [H] | 100.1 |

| substituent | molecule | product | bond dissociation enthalpy (kcal/mol) |
| --- | --- | --- | --- |
| propargyl | C#CCCC(CO)CCO | C#CCC[CH]CCO + [CH2]O | 84.4 |
| fluoro | OCCC(CO)CF | OCC[CH]CF + [CH2]O | 85.3 |
| isopropyl | CC(C)CC(CO)CCO | CC(C)C[CH]CCO + [CH2]O | 86.0 |
| H | CC(CO)CCO | C[CH]CCO + [CH2]O | 86.3 |
| isopropenyl | C=C(C)CC(CO)CCO | C=C(C)C[CH]CCO + [CH2]O | 86.5 |